# Tautomeric equilibria (computed, isolated molecules, 298.15 K, ±2 kJ/mol)

tautomer A: tautomer B; ΔH (A to B) (kJ/mol); ΔG (A to B) (kJ/mol); B at equilibrium (%)
- COC(=O)c1cccc(NCC(=O)O)c1: COC(=O)c1cccc(N=CC(O)O)c1; 93; 93; <1
- COC(=O)c1cccc(NCC(=O)O)c1: COC(=O)c1cccc(NC=C(O)O)c1; 91; 92; <1
- CP(C)C1CC2c3nc[nH]c3NC2S1: CP(C)C1CC2C(NC3=NC=NC32)S1; 3; 4; 19
- CP(C)C1CC2c3nc[nH]c3NC2S1: CP(C)C1CC2C(N=C3NC=NC32)S1; 10; 10; 2
- CP(C)C1CC2c3nc[nH]c3NC2S1: CP(C)C1CC2C(N=C3N=CNC32)S1; 17; 17; <1
- CP(C)C1CC2c3nc[nH]c3NC2S1: CP(C)C1CC2c3[nH]cnc3NC2S1; -2; -3; 80
- C#CNCC(=O)O: C#CNC=C(O)O; 97; 99; <1
- CC(=O)OCNC(=O)OCS: C=C(O)OCN=C(O)OCS; 196; 200; <1
- CC(=O)OCNC(=O)OCS: CC(=O)OCN=C(O)OCS; 74; 79; <1
- CC(=O)OCNC(=O)OCS: C=C(O)OCNC(=O)OCS; 117; 121; <1
- CCCNC(=O)NCC(F)(F)F: CCCNC(O)=NCC(F)(F)F; 66; 69; <1
- CCCNC(=O)NCC(F)(F)F: CCCN=C(O)NCC(F)(F)F; 69; 71; <1
- CC(=O)OC(CCCO)C(N)=O: CC(=O)OC(CCCO)=C(N)O; 97; 99; <1
- CC(=O)OC(CCCO)C(N)=O: C=C(O)OC(CCCO)=C(N)O; 199; 203; <1
- CC(=O)OC(CCCO)C(N)=O: C=C(O)OC(CCCO)C(N)=O; 117; 123; <1
- CC(=O)OC(CCCO)C(N)=O: CC(=O)OC(CCCO)C(=N)O; 57; 52; <1
- C=CC(OC(=O)C[N+](=O)[O-])C1CCC1: C=CC(OC(O)=C=[N+]([O-])O)C1CCC1; 243; 241; <1
- C=CC(OC(=O)C[N+](=O)[O-])C1CCC1: C=CC(OC(=O)C=[N+]([O-])O)C1CCC1; 48; 46; <1
- C=CC(OC(=O)C[N+](=O)[O-])C1CCC1: C=CC(OC(O)=C[N+](=O)[O-])C1CCC1; 42; 45; <1
- COCNC(=O)NCC(=O)OC: COCN=C(O)NC=C(O)OC; 154; 156; <1
- COCNC(=O)NCC(=O)OC: COCNC(O)=NC=C(O)OC; 162; 163; <1
- COCNC(=O)NCC(=O)OC: COCNC(O)=NCC(=O)OC; 62; 64; <1
- COCNC(=O)NCC(=O)OC: COCN=C(O)NCC(=O)OC; 56; 59; <1
- CC(C)N1CCC(C=O)C1: CC(C)N1CCC(=CO)C1; 32; 33; <1
- C#CCCCCC(C)=O: C#CCCCCC(=C)O; 50; 54; <1
- C#CCCCCC(C)=O: C#CCCCC=C(C)O; 35; 39; <1
- COc1ccc(C(CBr)C(=O)O)cc1: COc1ccc(C(CBr)=C(O)O)cc1; 83; 83; <1
- FC(F)(F)c1nc(Br)c[nH]1: FC(F)(F)c1ncc(Br)[nH]1; 5; 5; 11